**Conformers (computed, isolated molecules, atoms numbered as in the SMILES, hydrogens last, from a machine-learned potential, ±0.1 kcal/mol)**

CC(=O)NCC(C)(C)Br:

{"conformer": "1", "shape": "C1-C2-N4-C5 -175°; C2-N4-C5-C6 99°; N4-C5-C6-C7 -56°", "delta_e_kcal_per_mol": 0.00}
{"conformer": "2", "shape": "C1-C2-N4-C5 -178°; C2-N4-C5-C6 99°; N4-C5-C6-C7 -56°", "delta_e_kcal_per_mol": 0.17}
{"conformer": "3", "shape": "C1-C2-N4-C5 175°; C2-N4-C5-C6 101°; N4-C5-C6-C7 62°", "delta_e_kcal_per_mol": 1.97}
{"conformer": "4", "shape": "C1-C2-N4-C5 -178°; C2-N4-C5-C6 -99°; N4-C5-C6-C7 -62°", "delta_e_kcal_per_mol": 1.98}
{"conformer": "5", "shape": "C1-C2-N4-C5 -176°; C2-N4-C5-C6 -100°; N4-C5-C6-C7 65°", "delta_e_kcal_per_mol": 2.17}

CC(=O)NCC(C)(C)C#N:

{"conformer": "1", "shape": "C1-C2-N4-C5 179°; C2-N4-C5-C6 101°; N4-C5-C6-C7 -61°", "delta_e_kcal_per_mol": 0.00}
{"conformer": "2", "shape": "C1-C2-N4-C5 177°; C2-N4-C5-C6 -100°; N4-C5-C6-C7 -176°", "delta_e_kcal_per_mol": 0.01}
{"conformer": "3", "shape": "C1-C2-N4-C5 -174°; C2-N4-C5-C6 -101°; N4-C5-C6-C7 63°", "delta_e_kcal_per_mol": 1.95}
{"conformer": "4", "shape": "C1-C2-N4-C5 171°; C2-N4-C5-C6 -106°; N4-C5-C6-C7 171°", "delta_e_kcal_per_mol": 2.99}
{"conformer": "5", "shape": "C1-C2-N4-C5 178°; C2-N4-C5-C6 -111°; N4-C5-C6-C7 172°", "delta_e_kcal_per_mol": 3.23}